Isomers of C10H12F3N5O4S (calculated, isolated molecules, 298.15 K, from a machine-learned potential, ±1 kcal/mol)

isomer: ΔH relative to the lowest isomer listed (kcal/mol)
CC(=O)NC(C)(C)N(C(N)=O)C(=O)c1nsnc1OC(F)(F)F: 0.0
O=C(Nc1nc(NO)ns1)[C@@H]1CC[C@@H]([N+](=O)[O-])C[C@H]1C(F)(F)F: 96.0
CC(C)(CCc1ncno1)[C@@H](C(F)(F)F)S(=O)(=O)c1nnon1: 138.6